**Vibrations, computed (gas phase, harmonic)**

**CCO[C@](C)(CNO)[C@H](CO)c1nnoc1C(=O)NB(O)O, C10H19BN4O7**

Frequencies (harmonic, cm-1): 18, 31, 35, 60, 68, 77, 83, 91, 95, 116, 131, 137, 150, 162, 199, 201, 225, 241, 248, 264, 285, 297, 304, 316, 343, 350, 355, 364, 369, 392, 442, 482, 496, 516, 534, 557, 625, 663, 669, 690, 695, 697, 747, 768, 801, 823, 834, 850, 882, 896, 928, 940, 953, 984, 990, 1017, 1023, 1041, 1064, 1090, 1104, 1114, 1121, 1135, 1145, 1174, 1187, 1198, 1216, 1234, 1242, 1259, 1298, 1318, 1328, 1359, 1374, 1382, 1386, 1394, 1406, 1409, 1414, 1420, 1435, 1438, 1470, 1487, 1492, 1501, 1505, 1508, 1509, 1517, 1545, 1563, 1660, 1721, 3011, 3026, 3047, 3048, 3059, 3067, 3075, 3095, 3123, 3130, 3132, 3137, 3143, 3501, 3607, 3677, 3840, 3841, 3881
Zero-point energy: 206.0 kcal/mol
Entropy at 298.15 K (vibrations below 60 cm^-1 counted as 60): 679.1 J/(mol K)
Rotational constants (GHz): 0.390, 0.166, 0.136

**OB(O)/C=C/[C@H](O)S, C3H7BO3S**

Frequencies (harmonic, cm-1): 31, 96, 107, 119, 199, 272, 305, 350, 413, 446, 475, 516, 530, 576, 651, 708, 844, 848, 926, 1013, 1019, 1032, 1042, 1089, 1224, 1255, 1285, 1333, 1387, 1420, 1436, 1687, 2714, 3088, 3128, 3156, 3806, 3865, 3893
Zero-point energy: 69.0 kcal/mol
Entropy at 298.15 K (vibrations below 60 cm^-1 counted as 60): 405.5 J/(mol K)
Rotational constants (GHz): 3.293, 0.758, 0.630

**C=C[C@H](Br)OC/C=C\c1ccccc1, C12H13BrO**

Frequencies (harmonic, cm-1): 22, 31, 48, 86, 102, 124, 161, 207, 229, 263, 299, 323, 416, 425, 442, 471, 517, 550, 625, 632, 667, 713, 725, 748, 787, 831, 866, 944, 957, 958, 992, 996, 1001, 1010, 1012, 1018, 1026, 1050, 1084, 1096, 1111, 1152, 1173, 1205, 1216, 1244, 1257, 1289, 1321, 1331, 1362, 1371, 1422, 1446, 1463, 1482, 1523, 1533, 1624, 1651, 1687, 1696, 3023, 3068, 3088, 3148, 3164, 3173, 3178, 3184, 3194, 3194, 3204, 3210, 3262
Zero-point energy: 137.4 kcal/mol
Entropy at 298.15 K (vibrations below 60 cm^-1 counted as 60): 496.2 J/(mol K)
Rotational constants (GHz): 0.814, 0.302, 0.250